## Isomers (computed, gas phase, 298.15 K, from a machine-learned potential, ±0.011 eV)

### C4H6O3S

isomer	ΔH relative to the lowest isomer listed (eV)
C[S@](=O)[C@@H]1COC1=O	0.000
C[S@](=O)[C@H]1COC1=O	0.003

### C16H28

isomer	ΔH relative to the lowest isomer listed (eV)
C1CC[C@H]2CCCCC[C@]23CCC[C@H]3CC1	0.146
C1CC[C@H]2CCCCC[C@@]23CCC[C@@H]3CC1	0.000
C1CC[C@H]2CCCCC[C@@]23CCC[C@H]3CC1	0.228
C1CC[C@H]2CCCCC[C@]23CCC[C@@H]3CC1	0.174

### C8H5F3N6O2

isomer	ΔH relative to the lowest isomer listed (eV)
Cc1nncc(/C=N/c2nnno2)c1OC(F)(F)F	0.000
Cc1nncc(/C=N\c2nnno2)c1OC(F)(F)F	0.165